Geometry and vibrations (computed, isolated molecules, Å, at the energy minimum):

**C[Si](C)(C)[C@@]12C[C@@H](NN)[C@@H]([N+](=O)[O-])CC[C@H]1CCCO2, C13H27N3O3Si**

47
C[Si](C)(C)[C@@]12C[C@@H](NN)[C@@H]([N+](=O)[O-])CC[C@H]1CCCO2 C13H27N3O3Si
H 2.2105 0.7225 1.9235
H 2.0950 0.2374 -4.5999
N 1.0881 0.1734 -4.4886
H 1.9967 -1.3763 -2.9451
C 0.2142 0.8319 -0.9550
C 0.9107 -1.8023 0.3689
H -0.8708 -1.6612 -0.7914
H 1.5056 -1.0848 0.9326
C -2.9343 -1.4994 0.7821
C -1.1494 2.8597 1.5451
H 2.5607 -2.5502 -0.8056
H -0.8558 3.3431 0.6125
H -3.9569 0.3118 0.1879
H 1.1578 1.1880 -0.5387
N 0.6812 0.8770 -3.3137
H -2.9147 0.4931 1.5992
C 1.5809 1.6121 1.9193
C -3.0040 0.0094 0.6190
H 1.7321 2.1252 2.8720
O 3.3518 -0.0999 -0.4766
H 0.9773 -2.8592 -1.4856
O 3.4243 0.5417 -2.5413
C -0.7231 0.4819 3.4164
H 1.3676 1.5874 -3.0830
H -0.3266 1.7114 -1.3072
C -0.5297 -1.3209 0.1935
H -0.9026 3.5361 2.3656
O -2.0128 0.5093 -0.2616
C -1.5263 -1.9366 1.1713
C 1.5789 -2.1050 -0.9716
H -0.4964 1.2209 4.1891
C -0.6580 0.2076 0.1538
H -2.2309 2.7320 1.5207
H 0.6552 0.6353 -5.2751
C 0.5296 -0.0250 -2.1807
H -3.6697 -1.8158 1.5244
Si -0.2497 1.2362 1.7631
H -0.1305 -0.4071 3.6376
H -1.3001 -1.6426 2.1959
H -1.7760 0.2202 3.5079
H 0.9131 -2.7283 0.9484
H -0.3042 -0.6819 -2.4275
C 1.7473 -0.9660 -1.9689
H -1.4458 -3.0250 1.1273
N 2.9428 -0.1220 -1.6269
H -3.2035 -1.9668 -0.1679
H 1.9502 2.2718 1.1346

Harmonic vibrations (cm^-1): 36, 39, 65, 75, 120, 126, 136, 147, 153, 157, 172, 188, 205, 222, 230, 234, 240, 244, 252, 278, 289, 309, 316, 329, 349, 362, 390, 432, 444, 462, 499, 528, 536, 553, 575, 641, 670, 685, 689, 699, 703, 755, 774, 777, 795, 825, 848, 856, 860, 866, 875, 885, 894, 906, 917, 947, 960, 976, 1008, 1032, 1050, 1076, 1103, 1114, 1125, 1130, 1146, 1170, 1174, 1205, 1216, 1237, 1242, 1254, 1285, 1288, 1292, 1302, 1306, 1317, 1320, 1328, 1344, 1355, 1363, 1380, 1381, 1386, 1398, 1408, 1411, 1416, 1427, 1454, 1459, 1460, 1467, 1474, 1478, 1478, 1485, 1491, 1500, 1504, 1514, 1529, 1590, 1669, 2993, 3001, 3023, 3028, 3030, 3031, 3033, 3041, 3045, 3055, 3079, 3082, 3086, 3096, 3097, 3101, 3105, 3109, 3109, 3111, 3112, 3124, 3125, 3126, 3464, 3481, 3581
Zero-point energy: 256.3 kcal/mol
Entropy at 298.15 K (vibrations below 60 cm^-1 counted as 60): 629.7 J/(mol K)
Rotational constants (GHz): 0.470, 0.243, 0.224

**C[Si](C)(C)[C@@]12C[C@@H](NN)[C@H]([N+](=O)[O-])CC[C@H]1CCCO2, C13H27N3O3Si**

47
C[Si](C)(C)[C@@]12C[C@@H](NN)[C@H]([N+](=O)[O-])CC[C@H]1CCCO2 C13H27N3O3Si
C -2.3422 2.5592 -0.2550
N 0.5333 -4.1162 -0.0329
C -1.0369 1.1183 -2.5693
H -0.1704 0.5987 -2.9796
H -1.8772 0.4248 -2.5664
H -3.4426 -3.2163 -0.1069
H -0.0863 -1.9654 1.6192
Si -0.7183 1.8843 -0.8842
H -3.0564 1.7520 -0.0884
H -0.1336 -2.6768 -1.3490
H 1.3739 -0.5344 1.3635
C 1.6482 1.8863 2.2865
C 2.1780 1.3525 0.9600
C 1.8292 -0.5662 -0.7138
H -0.0443 2.9970 1.5514
H 3.2128 1.0219 1.0740
H 2.8698 -0.2917 -0.8984
H 0.7315 3.8879 -0.3518
H -2.7726 3.2435 -0.9885
C 0.4570 3.3078 -1.2314
H 1.8361 1.1481 3.0695
H 2.1550 2.8090 2.5750
H 2.1759 2.1354 0.2015
H 1.3747 2.9656 -1.7124
H 2.3368 -2.3317 0.3836
H -0.2586 2.3707 3.1861
O 0.0224 -4.9443 -0.7773
C -1.0582 -0.6683 0.1611
C 0.3754 -2.6592 -0.3873
H 1.2731 -0.2746 -1.6075
H 2.2691 -2.5816 -1.3556
H -1.2713 -0.7689 -0.9015
O -0.5670 1.0064 1.7480
C -0.5849 -2.0395 0.6524
H -1.2833 1.9265 -3.2620
C -0.1634 0.5544 0.4322
H -2.2284 3.0948 0.6867
C 1.3176 0.1704 0.5252
O 1.1277 -4.3866 0.9989
N -1.7604 -2.8754 0.8827
H -2.1613 -4.0142 -0.7501
C 0.1523 2.1384 2.2050
H -2.0130 -0.4707 0.6480
H -1.4932 -3.7372 1.3448
N -2.4628 -3.1390 -0.3358
H -0.0424 3.9826 -1.9314
C 1.7791 -2.0785 -0.5190

Harmonic vibrations (cm^-1): 29, 39, 57, 74, 98, 120, 142, 146, 152, 160, 173, 188, 198, 213, 224, 230, 232, 239, 252, 262, 282, 294, 312, 332, 340, 369, 388, 422, 441, 460, 475, 520, 545, 569, 583, 648, 683, 687, 699, 700, 738, 754, 772, 779, 793, 802, 841, 858, 859, 865, 877, 886, 895, 910, 944, 950, 968, 990, 996, 1025, 1059, 1066, 1095, 1104, 1123, 1133, 1142, 1161, 1182, 1187, 1213, 1232, 1240, 1258, 1288, 1290, 1293, 1299, 1304, 1318, 1320, 1327, 1338, 1354, 1366, 1376, 1380, 1385, 1389, 1404, 1410, 1415, 1426, 1456, 1460, 1462, 1468, 1474, 1479, 1485, 1486, 1498, 1500, 1503, 1504, 1514, 1598, 1682, 2994, 2999, 3022, 3026, 3030, 3032, 3036, 3042, 3044, 3071, 3077, 3080, 3084, 3092, 3096, 3098, 3102, 3107, 3110, 3115, 3119, 3124, 3125, 3126, 3471, 3487, 3588
Zero-point energy: 256.2 kcal/mol
Entropy at 298.15 K (vibrations below 60 cm^-1 counted as 60): 635.0 J/(mol K)
Rotational constants (GHz): 0.505, 0.218, 0.197

**C[Si](C)(C)[C@@]12C[C@@H](NN)CCC[C@@H]1CO2, C11H24N2OSi**

39
C[Si](C)(C)[C@@]12C[C@@H](NN)CCC[C@@H]1CO2 C11H24N2OSi
H 2.9231 -1.9429 -0.6612
H 2.4042 -0.3069 -1.0940
C 2.0382 -0.4718 2.1458
C -0.3523 1.1695 -1.8582
H -2.9707 0.7724 -0.3016
H 1.6991 3.9827 0.1334
H 0.0520 1.7469 -2.6954
H 1.4472 -0.4310 3.0619
C -2.5495 0.0940 -1.0439
H -3.3255 -1.2485 1.1166
H 0.0657 -3.0774 2.1282
C 0.6444 -3.0234 1.2068
H 1.5691 -3.5856 1.3506
H 1.4837 -1.7180 -1.6443
H 0.0763 1.5332 1.5322
C -0.6011 -0.3028 0.6391
H -2.3575 1.8273 -2.3127
H 0.0817 -3.5227 0.4160
H 2.9432 -1.0457 2.3514
H -1.8765 0.3313 -3.0763
N 1.7609 3.0374 0.4988
C -0.0454 1.9167 -0.5649
C -1.6615 -0.9094 -0.3298
H 1.7393 2.3779 -1.4074
Si 1.0518 -1.2502 0.7670
H -1.5564 1.5670 0.9294
H -3.4001 -0.4342 -1.4816
H -2.1504 -2.5881 1.0483
H -0.5264 2.9054 -0.6095
H 2.3293 0.5458 1.8839
C -0.5501 1.2160 0.6980
H -1.2641 -1.6412 -1.0368
C -1.8271 0.8887 -2.1386
N 1.4111 2.0741 -0.4961
H 0.1981 0.2279 -1.8461
H 2.7191 2.8696 0.7704
C -2.2816 -1.5107 0.9338
O -1.3955 -0.7752 1.8003
C 2.0543 -1.2982 -0.8134

Harmonic vibrations (cm^-1): 47, 67, 92, 133, 137, 156, 168, 178, 188, 194, 194, 211, 215, 220, 233, 254, 271, 293, 312, 350, 379, 400, 415, 484, 529, 564, 623, 655, 679, 692, 702, 758, 766, 789, 803, 822, 845, 847, 859, 866, 868, 891, 917, 934, 951, 995, 1014, 1018, 1036, 1069, 1079, 1102, 1119, 1157, 1164, 1190, 1202, 1215, 1228, 1262, 1274, 1277, 1280, 1284, 1300, 1313, 1331, 1344, 1347, 1365, 1388, 1393, 1404, 1416, 1456, 1462, 1466, 1468, 1472, 1483, 1488, 1496, 1503, 1505, 1526, 1527, 1670, 2943, 3018, 3022, 3025, 3027, 3028, 3030, 3040, 3041, 3056, 3064, 3077, 3087, 3093, 3097, 3100, 3102, 3110, 3119, 3123, 3136, 3442, 3459, 3577
Zero-point energy: 217.1 kcal/mol
Entropy at 298.15 K (vibrations below 60 cm^-1 counted as 60): 551.7 J/(mol K)
Rotational constants (GHz): 0.613, 0.552, 0.388

**C[Si](C)(C)[C@@]12C[C@@H](NN)CCC[C@H]1CO2, C11H24N2OSi**

39
C[Si](C)(C)[C@@]12C[C@@H](NN)CCC[C@H]1CO2 C11H24N2OSi
H 0.9587 2.3533 -2.2038
H -1.0380 1.0225 -2.9710
H 0.2301 -2.4234 -2.4726
H 1.5304 1.0968 -0.0799
H 2.9334 -2.1545 -0.1417
C -0.4970 0.7709 -2.0559
C -0.1699 1.7650 1.0706
H 0.9600 -3.7467 -1.5707
H 1.3174 4.0621 1.8946
Si 0.5065 -1.8949 -0.0352
H -0.7761 -3.4717 -1.4626
H -0.6940 -3.2897 1.6077
O -2.0758 -1.3588 0.2314
C 0.1821 2.0301 -1.5084
H 0.2506 0.0198 -2.3245
H -2.0205 1.0558 -0.6007
H -0.0676 2.0058 3.0861
H 0.9851 -3.8171 1.4328
C -2.3812 -0.9581 -1.1293
C -0.5966 0.3280 1.4158
C 0.8039 1.9070 -0.1106
H -3.4405 -0.7426 -1.2544
H -2.0691 -1.7171 -1.8481
N 0.4714 3.7369 2.3400
C -1.4312 0.2271 -1.0041
H 1.3713 2.8234 0.0642
H 2.5523 -0.6752 0.7312
H -1.0719 2.3514 0.8306
C 0.3335 -2.9439 1.4999
H 2.4783 -0.7075 -1.0348
N 0.4549 2.3141 2.2768
C 2.2748 -1.2829 -0.1309
C 0.1904 -2.9728 -1.5316
H -1.5290 0.3582 1.9861
H 0.6066 -2.3992 2.4043
H -0.5598 2.8345 -1.4802
C -0.8295 -0.5389 0.1834
H -0.3135 4.1262 1.8227
H 0.1694 -0.0938 2.0727

Harmonic vibrations (cm^-1): 48, 61, 101, 128, 137, 150, 170, 178, 202, 209, 213, 224, 240, 247, 257, 272, 285, 303, 330, 341, 349, 369, 432, 466, 511, 548, 594, 657, 684, 687, 698, 700, 766, 774, 795, 808, 851, 859, 862, 864, 882, 897, 914, 928, 943, 962, 991, 1039, 1048, 1084, 1096, 1102, 1155, 1162, 1170, 1188, 1206, 1224, 1243, 1252, 1284, 1285, 1292, 1295, 1300, 1321, 1325, 1334, 1350, 1358, 1380, 1391, 1412, 1432, 1459, 1464, 1465, 1471, 1474, 1482, 1487, 1489, 1498, 1503, 1517, 1532, 1681, 2919, 3014, 3019, 3022, 3022, 3027, 3029, 3030, 3049, 3053, 3067, 3067, 3076, 3099, 3104, 3108, 3112, 3115, 3122, 3125, 3126, 3425, 3519, 3569
Zero-point energy: 217.2 kcal/mol
Entropy at 298.15 K (vibrations below 60 cm^-1 counted as 60): 548.8 J/(mol K)
Rotational constants (GHz): 0.758, 0.399, 0.363